Computed isomers of C6H7BO4 (gas phase, 298.15 K, ±0.9 kJ/mol)

isomer,enthalpy above the lowest of these (kJ/mol)
OB(O)[C@H]1O[C@H]1c1ccco1,5.6
OB(O)[C@H]1O[C@@H]1c1ccco1,0.0